Reaction enthalpies from bond strengths (computed, gas phase, 298.15 K, bond dissociation enthalpies in kcal/mol, from a machine-learned potential, ±0.5 kcal/mol):

O=C(O)N1CCN(C(=O)O)CC1 + [H][H] → O=CO + O=C(O)N1CCNCC1; broken C-N in O=C(O)N1CCN(C(=O)O)CC1 97.0, H-H in [H][H] 104.1; formed C-H in O=CO 98.4, N-H in O=C(O)N1CCNCC1 95.6; ΔH 201.1 - 194.0 = 7.1 kcal/mol